Isomers of C11H14BF2NO3 (calculated, gas phase, 298.15 K, machine-learned potential, ±3 kJ/mol):

isomer	ΔH relative to the lowest isomer listed (kJ/mol)
CC(=O)C(F)(F)C[C@](C)(B(O)O)c1ccncc1	0
OB(O)[C@H]1CCC[C@@H]1/C=N/c1coc(C(F)F)c1	92
C#C[C@]12C[C@H](B(O)O)[C@@H](C(F)F)[C@H]1NC[C@@H]2C=O	175